## Reaction energies (computed, isolated molecules, 298.15 K, ±0.6 kcal/mol)

reaction,type,heat of reaction (kcal/mol),Gibbs energy of reaction (kcal/mol)
C=CCNC=CC1CCC1 + [H][H] = CCCNC=CC1CCC1,hydrogenation of the C=C bond,-30.5,-22.1